## Heats of reaction (calculated, isolated molecules, 298.15 K, ±3 kJ/mol)

| reaction | type | ΔH (kJ/mol) |
| --- | --- | --- |
| CN(C)c1ccc(N(C)C)nc1 + ClCl = CN(C)c1cnc(N(C)C)c(Cl)c1 + Cl | chlorination of the aromatic ring | -111 |
| O=C(CCC(=O)C(F)F)B(O)O + C#N = N#CC(O)(CCC(=O)B(O)O)C(F)F | addition of hydrogen cyanide to the carbonyl group | -55 |